Computed conformers (isolated molecules, atoms numbered as in the SMILES, hydrogens last, from a machine-learned potential, ±0.004 eV)

CC[C@@H]1CCC[C@@]1(O[C@@H]1CN[C@@H]1NC)[C@@H](F)Nc1c[nH]cn1:

conformer: shape | energy above the lowest (eV)
1: C1-C2-C3-C4 -62°; C6-C7-O8-C9 69°; C7-O8-C9-C10 -161°; N11-C12-N13-C14 64°; C6-C7-C15-F16 -53° | 0.000
2: C1-C2-C3-C4 -66°; C6-C7-O8-C9 180°; C7-O8-C9-C10 -143°; N11-C12-N13-C14 64°; C6-C7-C15-F16 165° | 0.126
3: C1-C2-C3-C4 48°; C6-C7-O8-C9 64°; C7-O8-C9-C10 -141°; N11-C12-N13-C14 -60°; C6-C7-C15-F16 62°; hydrogen bond N13-H···N22 2.19 Å | 0.138
4: C1-C2-C3-C4 -61°; C6-C7-O8-C9 170°; C7-O8-C9-C10 -134°; N11-C12-N13-C14 103°; C6-C7-C15-F16 162°; hydrogen bond N13-H···O8 2.21 Å | 0.143
5: C1-C2-C3-C4 -145°; C6-C7-O8-C9 172°; C7-O8-C9-C10 -115°; N11-C12-N13-C14 170°; C6-C7-C15-F16 166° | 0.211

CC[C@@H]1CCC[C@@]1(O[C@H]1CN[C@@H]1NC)[C@@H](F)Nc1c[nH]cn1:

1: C1-C2-C3-C4 -62°; C6-C7-O8-C9 56°; C7-O8-C9-C10 112°; N11-C12-N13-C14 73°; C6-C7-C15-F16 -62° | 0.000
2: C1-C2-C3-C4 -174°; C6-C7-O8-C9 170°; C7-O8-C9-C10 138°; N11-C12-N13-C14 -47°; C6-C7-C15-F16 160°; hydrogen bond N17-H···N13 2.03 Å | 0.057
3: C1-C2-C3-C4 -159°; C6-C7-O8-C9 56°; C7-O8-C9-C10 110°; N11-C12-N13-C14 73°; C6-C7-C15-F16 -59° | 0.076
4: C1-C2-C3-C4 -61°; C6-C7-O8-C9 66°; C7-O8-C9-C10 103°; N11-C12-N13-C14 74°; C6-C7-C15-F16 -171° | 0.115
5: C1-C2-C3-C4 -175°; C6-C7-O8-C9 -44°; C7-O8-C9-C10 93°; N11-C12-N13-C14 75°; C6-C7-C15-F16 -52° | 0.154

CS(=O)(=O)[C@@H](N)C(=O)NCB(O)O:

1: C1-S2-C5-N6 -63°; S2-C5-N6-H18 -42°; S2-C5-C7-O8 -89°; C5-C7-N9-C10 -166°; C7-N9-C10-B11 72°; hydrogen bond O12-H···O3 1.93 Å | 0.000
2: C1-S2-C5-N6 -64°; S2-C5-N6-H18 -40°; S2-C5-C7-O8 -93°; C5-C7-N9-C10 -165°; C7-N9-C10-B11 70°; hydrogen bond O12-H···O3 1.95 Å | 0.112
3: C1-S2-C5-N6 164°; S2-C5-N6-H18 -163°; S2-C5-C7-O8 77°; C5-C7-N9-C10 174°; C7-N9-C10-B11 43° | 0.239

CC(=O)N[C@@H]1CCC[C@H]1C(F)(F)F:

1: C1-C2-N4-C5 179°; C2-N4-C5-C6 65°; C8-C9-C10-F11 -65° | 0.000
2: C1-C2-N4-C5 -172°; C2-N4-C5-C6 -74°; C8-C9-C10-F11 -61° | 0.061
3: C1-C2-N4-C5 -173°; C2-N4-C5-C6 -75°; C8-C9-C10-F11 -180° | 0.082
4: C1-C2-N4-C5 -178°; C2-N4-C5-C6 -77°; C8-C9-C10-F11 63° | 0.082
5: C1-C2-N4-C5 176°; C2-N4-C5-C6 -173°; C8-C9-C10-F11 -68° | 0.100